## Conformers, computed (gas phase, atoms numbered as in the SMILES, hydrogens last, ±0.4 kJ/mol)

### N#CC/C=C/C=C/C1CCC1

| conformer | shape | energy above the lowest (kJ/mol) |
| --- | --- | --- |
| 1 | C2-C3-C4-C5 1°; C4-C5-C6-C7 -179°; C6-C7-C8-C9 129° | 0.00 |
| 2 | C2-C3-C4-C5 123°; C4-C5-C6-C7 -179°; C6-C7-C8-C9 128° | 2.97 |
| 3 | C2-C3-C4-C5 0°; C4-C5-C6-C7 180°; C6-C7-C8-C9 -52° | 8.14 |
| 4 | C2-C3-C4-C5 122°; C4-C5-C6-C7 179°; C6-C7-C8-C9 -52° | 10.92 |

### N#CC/C=C/C=C\C1CCC1

| conformer | shape | energy above the lowest (kJ/mol) |
| --- | --- | --- |
| 1 | C2-C3-C4-C5 -1°; C4-C5-C6-C7 179°; C6-C7-C8-C9 133° | 0.00 |
| 2 | C2-C3-C4-C5 123°; C4-C5-C6-C7 -179°; C6-C7-C8-C9 -128° | 4.03 |
| 3 | C2-C3-C4-C5 -1°; C4-C5-C6-C7 -180°; C6-C7-C8-C9 179° | 8.02 |
| 4 | C2-C3-C4-C5 0°; C4-C5-C6-C7 180°; C6-C7-C8-C9 54° | 10.56 |

### N#CC/C=C\C=C\C1CCC1

| conformer | shape | energy above the lowest (kJ/mol) |
| --- | --- | --- |
| 1 | C2-C3-C4-C5 131°; C4-C5-C6-C7 179°; C6-C7-C8-C9 -128° | 0.00 |
| 2 | C2-C3-C4-C5 116°; C4-C5-C6-C7 -180°; C6-C7-C8-C9 -128° | 0.03 |
| 3 | C2-C3-C4-C5 125°; C4-C5-C6-C7 180°; C6-C7-C8-C9 130° | 4.20 |
| 4 | C2-C3-C4-C5 -117°; C4-C5-C6-C7 -180°; C6-C7-C8-C9 -132° | 4.28 |
| 5 | C2-C3-C4-C5 140°; C4-C5-C6-C7 42°; C6-C7-C8-C9 -127° | 9.83 |

### CSC(F)(F)[C@@]1(C)CN[C@@H]2CC[C@H](C(C)=O)[C@@H](C=O)[C@H]21

| conformer | shape | energy above the lowest (kJ/mol) |
| --- | --- | --- |
| 1 | C1-S2-C3-F4 62°; S2-C3-C6-C7 -62°; C12-C13-C14-C15 62°; C13-C17-C18-O19 19° | 0.00 |
| 2 | C1-S2-C3-F4 40°; S2-C3-C6-C7 52°; C12-C13-C14-C15 158°; C13-C17-C18-O19 -103° | 2.33 |
| 3 | C1-S2-C3-F4 -62°; S2-C3-C6-C7 52°; C12-C13-C14-C15 75°; C13-C17-C18-O19 21° | 2.58 |
| 4 | C1-S2-C3-F4 59°; S2-C3-C6-C7 -63°; C12-C13-C14-C15 157°; C13-C17-C18-O19 -101° | 4.94 |
| 5 | C1-S2-C3-F4 61°; S2-C3-C6-C7 -62°; C12-C13-C14-C15 52°; C13-C17-C18-O19 33° | 5.59 |